Calculated acidities (isolated molecules, 298.15 K, machine-learned potential, ±3 kJ/mol)

NS(=O)(=O)c1ccsc1

ion formed: atom; deprotonation enthalpy (kJ/mol)
[NH-]S(=O)(=O)c1ccsc1: N; 1424

NS(=O)(=O)c1cnc(OC(=O)c2cccnn2)c2snnc12

[NH-]S(=O)(=O)c1cnc(OC(=O)c2cccnn2)c2snnc12: N; 1392